Conformers, calculated (gas phase, atoms numbered as in the SMILES, hydrogens last, ±0.1 kcal/mol)

CN(CS[C@]1(C(=O)O)CNCC[C@@H]2CC[C@@H]21)c1ccc(Br)cn1:

| conformer | shape | ΔE (kcal/mol) |
| --- | --- | --- |
| 1 | C1-N2-C3-S4 -73°; N2-C3-S4-C5 -77°; C3-S4-C5-C6 -64°; S4-C5-C6-O7 -94°; C5-C6-O8-H29 -8°; hydrogen bond O8-H···N23 1.84 Å; hydrogen bond N10-H···O7 2.29 Å | 0.00 |
| 2 | C1-N2-C3-S4 -72°; N2-C3-S4-C5 -79°; C3-S4-C5-C6 -55°; S4-C5-C6-O7 19°; C5-C6-O8-H29 16°; hydrogen bond O8-H···N10 1.69 Å | 0.24 |
| 3 | C1-N2-C3-S4 -77°; N2-C3-S4-C5 -164°; C3-S4-C5-C6 75°; S4-C5-C6-O7 -87°; C5-C6-O8-H29 -175° | 0.96 |
| 4 | C1-N2-C3-S4 -73°; N2-C3-S4-C5 -145°; C3-S4-C5-C6 78°; S4-C5-C6-O7 -148°; C5-C6-O8-H29 -20° | 2.57 |
| 5 | C1-N2-C3-S4 -72°; N2-C3-S4-C5 -157°; C3-S4-C5-C6 -54°; S4-C5-C6-O7 -85°; C5-C6-O8-H29 -179° | 3.86 |

CC(C)C1([N+](=O)[O-])CCCCC1:

| conformer | shape | ΔE (kcal/mol) |
| --- | --- | --- |
| 1 | C1-C2-C4-N5 -177°; C2-C4-N5-O6 -71°; C2 on C4 equatorial; N5 on C4 axial | 0.00 |
| 2 | C1-C2-C4-N5 -60°; C2-C4-N5-O6 91°; C2 on C4 equatorial; N5 on C4 axial | 0.29 |
| 3 | C1-C2-C4-N5 -62°; C2-C4-N5-O6 90°; C2 on C4 axial; N5 on C4 equatorial | 1.71 |
| 4 | C1-C2-C4-N5 -62°; C2-C4-N5-O6 173°; C2 on C4 axial; N5 on C4 equatorial | 3.99 |
| 5 | C1-C2-C4-N5 163°; C2-C4-N5-O6 -70°; C2 on C4 axial; N5 on C4 equatorial | 5.03 |

Cc1ccc(C(F)(F)CO)cc1:

| conformer | shape | ΔE (kcal/mol) |
| --- | --- | --- |
| 1 | C4-C5-C6-F7 33°; C5-C6-C9-O10 -179°; C6-C9-O10-H20 55° | 0.00 |
| 2 | C4-C5-C6-F7 -38°; C5-C6-C9-O10 57°; C6-C9-O10-H20 -64° | 0.01 |
| 3 | C4-C5-C6-F7 -36°; C5-C6-C9-O10 63°; C6-C9-O10-H20 66° | 0.03 |
| 4 | C4-C5-C6-F7 31°; C5-C6-C9-O10 -58°; C6-C9-O10-H20 -172° | 1.78 |
| 5 | C4-C5-C6-F7 -33°; C5-C6-C9-O10 -180°; C6-C9-O10-H20 -179° | 2.84 |

C(=C/[C@H]1C[C@@H]1c1cccs1)/c1ccncc1:

| conformer | shape | ΔE (kcal/mol) |
| --- | --- | --- |
| 1 | C1-C2-C3-C4 175°; C4-C5-C6-C7 163°; C2-C1-C11-C12 -147° | 0.00 |
| 2 | C1-C2-C3-C4 162°; C4-C5-C6-C7 22°; C2-C1-C11-C12 -144° | 0.20 |
| 3 | C1-C2-C3-C4 172°; C4-C5-C6-C7 -14°; C2-C1-C11-C12 37° | 0.29 |
| 4 | C1-C2-C3-C4 172°; C4-C5-C6-C7 -24°; C2-C1-C11-C12 35° | 0.35 |
| 5 | C1-C2-C3-C4 -119°; C4-C5-C6-C7 148°; C2-C1-C11-C12 148° | 0.87 |

C(=C\[C@H]1C[C@H]1c1cccs1)/c1ccncc1:

| conformer | shape | ΔE (kcal/mol) |
| --- | --- | --- |
| 1 | C1-C2-C3-C4 146°; C4-C5-C6-C7 -32°; C2-C1-C11-C12 164° | 0.00 |
| 2 | C1-C2-C3-C4 148°; C4-C5-C6-C7 -32°; C2-C1-C11-C12 178° | 0.06 |
| 3 | C1-C2-C3-C4 147°; C4-C5-C6-C7 133°; C2-C1-C11-C12 168° | 0.49 |
| 4 | C1-C2-C3-C4 15°; C4-C5-C6-C7 -29°; C2-C1-C11-C12 -155° | 1.32 |
| 5 | C1-C2-C3-C4 17°; C4-C5-C6-C7 -24°; C2-C1-C11-C12 -157° | 1.33 |

C[Si](C)(C)CC(=O)/C=C/CC(=O)O:

| conformer | shape | ΔE (kcal/mol) |
| --- | --- | --- |
| 1 | C1-Si2-C5-C6 -59°; Si2-C5-C6-O7 -82°; C5-C6-C8-C9 -2°; C8-C9-C10-C11 -135°; C9-C10-C11-O12 -17° | 0.00 |
| 2 | C1-Si2-C5-C6 -176°; Si2-C5-C6-O7 -87°; C5-C6-C8-C9 -166°; C8-C9-C10-C11 -122°; C9-C10-C11-O12 -1° | 0.65 |
| 3 | C1-Si2-C5-C6 -174°; Si2-C5-C6-O7 84°; C5-C6-C8-C9 1°; C8-C9-C10-C11 122°; C9-C10-C11-O12 -129° | 0.73 |
| 4 | C1-Si2-C5-C6 61°; Si2-C5-C6-O7 -91°; C5-C6-C8-C9 -174°; C8-C9-C10-C11 -117°; C9-C10-C11-O12 -112° | 1.20 |
| 5 | C1-Si2-C5-C6 62°; Si2-C5-C6-O7 -4°; C5-C6-C8-C9 0°; C8-C9-C10-C11 130°; C9-C10-C11-O12 9° | 1.76 |